# Isomers of C10H16O3 (computed, isolated molecules, 298.15 K, ±1 kJ/mol)

isomer	relative enthalpy (kJ/mol)
C=C[C@@H](OC)OC/C=C/CC(C)=O	0
C=C[C@@H](OC)OC/C=C\CC(C)=O	1